Bonds broken and formed (computed, isolated molecules, 298.15 K, bond dissociation enthalpies in kcal/mol, from a machine-learned potential, ±0.6 kcal/mol):

CC(=O)NC1CC(=O)N(C(C)C)C1 + N → CC(=O)NC1CC(=O)N(N)C1 + CCC; broken N-C in CC(=O)NC1CC(=O)N(C(C)C)C1 95.4, N-H in N 107.2; formed N-N in CC(=O)NC1CC(=O)N(N)C1 76.2, C-H in CCC 98.4; ΔH 202.6 - 174.6 = 28.0 kcal/mol